Calculated conformers of CC(=O)C[C@H](O)CC(=O)O (gas phase, atoms numbered as in the SMILES, hydrogens last, from a machine-learned potential, ±0.004 eV)

conformer,shape,ΔE (eV)
1,C1-C2-C4-C5 -170°; C2-C4-C5-O6 -63°; C4-C5-O6-H17 62°; C4-C5-C7-C8 -69°; C5-C7-C8-O9 0°; hydrogen bond O6-H···O3 2.05 Å,0.000
2,C1-C2-C4-C5 -168°; C2-C4-C5-O6 -59°; C4-C5-O6-H17 56°; C4-C5-C7-C8 56°; C5-C7-C8-O9 -135°; hydrogen bond O6-H···O3 1.96 Å; hydrogen bond O10-H···O6 1.81 Å,0.006
3,C1-C2-C4-C5 179°; C2-C4-C5-O6 -169°; C4-C5-O6-H17 177°; C4-C5-C7-C8 179°; C5-C7-C8-O9 -10°; hydrogen bond O6-H···O9 2.07 Å,0.011
4,C1-C2-C4-C5 -99°; C2-C4-C5-O6 58°; C4-C5-O6-H17 178°; C4-C5-C7-C8 -179°; C5-C7-C8-O9 -14°; hydrogen bond O6-H···O9 2.04 Å,0.019
5,C1-C2-C4-C5 -173°; C2-C4-C5-O6 -62°; C4-C5-O6-H17 63°; C4-C5-C7-C8 -63°; C5-C7-C8-O9 104°; hydrogen bond O6-H···O3 2.08 Å,0.052